Distorted molecules, computed positions (Å) and forces (eV/Å, ±0.009). Atoms in the order of the SMILES, hydrogens last

C=C[C@@H](O)N/C=C\C(N)=O

Energy above the relaxed shape: 3.38 eV

C1: at (0.78, 3.46, -0.14); force (0.70, 14.94, -11.75)
C2: at (0.63, 2.51, 0.53); force (-5.24, -9.33, 3.86)
C3: at (-0.59, 1.56, 0.41); force (0.75, 2.76, -0.50)
O4: at (-1.48, 1.93, -0.65); force (0.87, -0.80, -0.73)
N5: at (-0.05, 0.28, 0.34); force (0.05, -4.04, 0.06)
C6: at (-0.86, -0.81, 0.63); force (0.94, 0.05, -1.08)
C7: at (-0.66, -2.14, 0.35); force (-0.25, 2.71, 0.74)
C8: at (0.57, -2.44, -0.27); force (4.21, -3.59, -2.13)
N9: at (0.73, -3.81, -0.47); force (2.34, -0.14, -1.29)
O10: at (1.63, -1.83, -0.71); force (-3.74, 0.70, 1.72)
H11: at (-0.12, 3.92, -0.99); force (2.48, -1.91, 2.56)
H12: at (1.67, 4.22, -0.31); force (-1.64, -1.99, 1.19)
H13: at (1.29, 2.26, 1.21); force (3.36, -1.73, 3.51)
H14: at (-1.22, 1.82, 1.24); force (-0.10, -0.94, 0.76)
H15: at (-1.05, 1.69, -1.50); force (-0.37, 0.30, 0.77)
H16: at (0.84, -0.04, -0.12); force (-0.94, 1.12, 0.39)
H17: at (-1.77, -0.55, 1.03); force (-1.82, 0.67, 1.00)
H18: at (-1.43, -2.89, 0.65); force (0.96, 0.59, -0.41)
H19: at (0.09, -4.54, -0.17); force (0.22, 0.34, -0.14)
H20: at (1.67, -4.04, -0.96); force (-2.79, 0.31, 1.48)

Bond to hydrogen, length, relaxed length, force on H away from its neighbour:
C1–H11 1.32 1.08 -4.00
C1–H12 1.18 1.08 -2.68
C2–H13 0.98 1.08 5.14
C3–H14 1.07 1.09 0.42
O4–H15 0.98 0.95 -0.90
N5–H16 1.05 1.02 -1.31
C6–H17 1.03 1.08 2.17
C7–H18 1.12 1.08 -1.17
N9–H19 1.02 1.00 -0.42
N9–H20 1.08 1.01 -3.15

C[S@@](=O)/C=C(\c1ccc(Cl)cc1)C1CC1

Energy above the relaxed shape: 11.08 eV

C1: at (-3.61, -0.48, -1.34); force (-1.08, -14.79, -3.68)
S2: at (-2.36, -1.24, -0.42); force (2.66, 19.74, 6.94)
O3: at (-2.35, -2.53, -0.41); force (0.04, -18.55, -2.09)
C4: at (-0.77, -0.38, -1.16); force (-4.23, -2.13, 0.07)
C5: at (0.34, 0.12, -0.68); force (-4.12, -4.62, 3.55)
C6: at (0.62, -0.15, 0.78); force (-1.88, -3.32, -1.62)
C7: at (0.29, -1.47, 1.48); force (-1.89, 1.64, -9.50)
C8: at (0.50, -1.52, 2.70); force (2.28, -5.76, 10.31)
C9: at (1.06, -0.54, 3.46); force (2.47, 2.51, 2.57)
Cl10: at (1.61, -0.73, 5.31); force (-1.08, -0.21, -2.60)
C11: at (1.49, 0.63, 2.92); force (-1.58, 0.07, -0.67)
C12: at (1.10, 0.82, 1.50); force (3.22, 5.42, 3.45)
C13: at (1.21, 0.64, -1.57); force (9.06, -10.39, 3.09)
C14: at (1.18, 1.21, -2.86); force (-3.80, -2.30, -4.90)
C15: at (1.31, 1.89, -1.61); force (-1.11, 18.44, -0.60)
H16: at (-4.53, -1.10, -0.97); force (1.38, 2.02, -0.81)
H17: at (-3.44, 0.41, -1.30); force (1.01, 10.76, 0.27)
H18: at (-3.19, -1.05, -2.34); force (-2.05, 1.90, 0.94)
H19: at (-1.12, -0.42, -2.13); force (0.60, 0.64, -2.55)
H20: at (-0.21, -2.31, 0.93); force (0.99, 1.03, 0.32)
H21: at (0.68, -2.55, 3.43); force (-1.58, 2.23, -2.57)
H22: at (1.88, 1.33, 3.65); force (0.15, 0.39, -0.98)
H23: at (1.30, 1.91, 1.08); force (-0.40, -2.65, 0.65)
H24: at (2.44, 0.14, -1.14); force (-3.22, 0.94, -1.55)
H25: at (2.03, 1.14, -3.47); force (0.84, -0.21, -0.35)
H26: at (0.21, 0.96, -3.47); force (1.62, 1.22, 1.34)
H27: at (0.32, 2.62, -1.36); force (2.41, -2.18, -0.25)
H28: at (2.15, 2.67, -1.73); force (-0.72, -1.82, 1.20)

Bond to hydrogen, length, relaxed length, force on H away from its neighbour:
C1–H16 1.17 1.09 -2.41
C1–H17 0.91 1.09 10.76
C1–H18 1.23 1.09 -2.35
C4–H19 1.03 1.08 2.17
C7–H20 1.12 1.08 -1.37
C8–H21 1.28 1.08 -3.50
C11–H22 1.08 1.08 -0.35
C12–H23 1.19 1.08 -2.74
C13–H24 1.40 1.08 -3.65
C14–H25 1.05 1.07 0.90
C14–H26 1.17 1.08 -2.30
C15–H27 1.26 1.08 -3.22
C15–H28 1.15 1.07 -1.88

CC(=O)/C=C/C=C\C=C\Br

Energy above the relaxed shape: 4.23 eV

C1: at (0.68, -2.01, 2.23); force (4.92, 0.60, -0.51)
C2: at (0.83, -2.72, 0.88); force (0.14, 0.21, -0.31)
O3: at (1.09, -3.92, 0.85); force (-0.32, 1.41, -0.27)
C4: at (0.59, -1.90, -0.38); force (0.33, -0.18, 5.84)
C5: at (0.15, -0.67, -0.29); force (-1.55, 1.81, -5.27)
C6: at (-0.28, 0.12, -1.59); force (2.84, -2.52, 0.60)
C7: at (-0.53, 1.45, -1.63); force (0.12, -3.39, 0.51)
C8: at (-0.75, 2.18, -0.37); force (-3.51, 9.00, -17.93)
C9: at (-1.01, 3.52, -0.79); force (0.30, -2.77, 7.01)
Br10: at (-1.37, 4.88, 0.72); force (0.42, -1.26, -1.71)
H11: at (-0.27, -1.72, 2.41); force (-3.03, 1.31, 0.27)
H12: at (0.86, -2.85, 2.93); force (0.58, 0.87, 0.20)
H13: at (1.47, -0.95, 2.32); force (-2.32, -3.51, -0.05)
H14: at (0.61, -2.42, -1.19); force (0.33, -2.82, -4.97)
H15: at (0.05, -0.21, 0.59); force (-0.30, 1.65, 3.11)
H16: at (0.07, -0.54, -2.51); force (-1.26, 1.72, 1.50)
H17: at (-0.62, 1.79, -2.68); force (-0.23, 0.90, 0.96)
H18: at (-0.55, 1.97, 0.44); force (2.89, -4.03, 13.63)
H19: at (-1.12, 3.91, -1.72); force (-0.37, 1.00, -2.60)

Bond to hydrogen, length, relaxed length, force on H away from its neighbour:
C1–H11 1.01 1.09 3.28
C1–H12 1.11 1.08 -0.44
C1–H13 1.33 1.08 -4.19
C4–H14 0.96 1.09 5.71
C5–H15 1.00 1.08 3.53
C6–H16 1.19 1.08 -2.49
C7–H17 1.11 1.08 -0.62
C8–H18 0.86 1.08 14.49
C9–H19 1.01 1.07 2.81

NC(=O)C[C@@H](CO)C1CC1

Energy above the relaxed shape: 0.17 eV

N1: at (3.09, -0.29, 0.74); force (0.01, 0.01, 0.00)
C2: at (2.27, 0.56, 0.08); force (0.00, 0.02, 0.01)
O3: at (2.47, 1.77, 0.07); force (0.00, -0.01, 0.00)
C4: at (1.07, -0.06, -0.60); force (0.01, -0.03, -0.03)
C5: at (-0.22, 0.08, 0.23); force (0.03, 0.02, 0.01)
C6: at (-0.42, 1.51, 0.74); force (0.00, 0.01, 0.00)
O7: at (-0.28, 2.47, -0.29); force (0.02, 0.01, -0.01)
C8: at (-1.39, -0.37, -0.60); force (-0.02, -0.02, 0.09)
C9: at (-2.58, -0.98, 0.07); force (0.16, -0.29, 2.50)
C10: at (-1.67, -1.84, -0.76); force (0.02, -0.02, 0.09)
H11: at (3.90, 0.09, 1.20); force (0.00, 0.00, 0.00)
H12: at (2.96, -1.28, 0.70); force (0.00, -0.01, 0.00)
H13: at (1.24, -1.11, -0.82); force (0.00, 0.00, 0.00)
H14: at (0.93, 0.47, -1.54); force (0.00, 0.00, 0.01)
H15: at (-0.15, -0.58, 1.11); force (-0.01, 0.00, -0.01)
H16: at (-1.43, 1.60, 1.13); force (-0.01, -0.01, 0.01)
H17: at (0.27, 1.72, 1.55); force (0.00, -0.01, 0.00)
H18: at (0.67, 2.59, -0.40); force (-0.01, 0.00, 0.00)
H19: at (-1.59, 0.26, -1.46); force (-0.01, 0.01, 0.00)
H20: at (-3.56, -0.76, -0.32); force (-0.02, -0.01, 0.10)
H21: at (-2.54, -1.12, 1.25); force (-0.13, 0.32, -2.74)
H22: at (-2.03, -2.20, -1.71); force (-0.02, -0.01, -0.01)
H23: at (-1.02, -2.53, -0.24); force (0.00, 0.00, -0.02)

Bond to hydrogen, length, relaxed length, force on H away from its neighbour:
N1–H11 1.01 1.01 0.00
N1–H12 1.00 1.00 0.01
C4–H13 1.09 1.09 0.00
C4–H14 1.09 1.09 -0.01
C5–H15 1.10 1.10 -0.01
C6–H16 1.09 1.09 0.01
C6–H17 1.08 1.08 0.00
O7–H18 0.96 0.96 -0.01
C8–H19 1.08 1.08 0.01
C9–H20 1.08 1.08 -0.02
C9–H21 1.19 1.08 -2.76
C10–H22 1.08 1.08 0.02
C10–H23 1.08 1.08 -0.01

C[C@@](N)(C#N)c1ccco1

Energy above the relaxed shape: 7.81 eV

C1: at (-1.21, 1.73, -0.23); force (-0.89, -4.42, -7.02)
C2: at (-0.99, 0.13, -0.34); force (0.84, 0.67, 6.77)
N3: at (-1.72, -0.52, 0.86); force (-2.16, 19.06, -0.48)
C4: at (-1.43, -0.45, -1.52); force (10.78, 16.75, 33.52)
N5: at (-1.68, -0.86, -2.36); force (-11.19, -17.59, -36.13)
C6: at (0.48, -0.22, 0.04); force (-2.51, 0.32, -0.55)
C7: at (1.18, -0.80, 1.17); force (-11.70, 1.19, 1.75)
C8: at (2.39, -0.77, 0.85); force (11.03, 0.93, -6.41)
C9: at (2.58, -0.27, -0.55); force (-2.77, -0.06, 2.35)
O10: at (1.18, 0.14, -1.03); force (5.20, -2.19, 2.72)
H11: at (-0.86, 1.99, 0.63); force (1.15, 1.80, 4.91)
H12: at (-2.26, 1.80, -0.56); force (0.25, 0.87, 0.79)
H13: at (-0.56, 2.09, -1.06); force (-0.58, 0.20, 0.63)
H14: at (-2.71, -0.20, 0.84); force (1.03, -0.63, 0.12)
H15: at (-1.66, -1.33, 0.82); force (1.05, -17.49, -0.90)
H16: at (0.64, -1.06, 2.17); force (1.23, 0.43, -2.20)
H17: at (3.28, -1.11, 1.39); force (-0.49, 0.15, -0.10)
H18: at (3.40, -0.11, -1.24); force (-0.26, 0.01, 0.23)

Bond to hydrogen, length, relaxed length, force on H away from its neighbour:
C1–H11 0.96 1.09 5.28
C1–H12 1.10 1.09 -0.42
C1–H13 1.11 1.08 -0.74
N3–H14 1.04 1.01 -1.18
N3–H15 0.81 1.01 17.54
C7–H16 1.17 1.07 -2.55
C8–H17 1.10 1.07 -0.49
C9–H18 1.08 1.07 -0.34

C#CC/C=C\C=C/CO

Energy above the relaxed shape: 1.32 eV

C1: at (0.83, -0.54, -4.28); force (3.74, -4.12, -5.38)
C2: at (0.28, 0.03, -3.43); force (-2.22, 2.84, 4.12)
C3: at (-0.34, 0.73, -2.30); force (-3.23, -1.29, -2.40)
C4: at (-0.91, -0.24, -1.34); force (2.81, 2.13, 4.78)
C5: at (-0.67, -0.28, 0.03); force (-0.16, 0.14, -1.28)
C6: at (0.22, 0.62, 0.76); force (0.95, 1.30, -1.22)
C7: at (0.47, 0.68, 2.09); force (-2.14, -2.38, -1.20)
C8: at (-0.19, -0.27, 3.11); force (2.26, 2.18, -0.84)
O9: at (0.83, -0.88, 3.86); force (2.54, -2.64, -2.54)
H10: at (1.40, -1.17, -5.03); force (-1.24, 1.38, 1.42)
H11: at (0.29, 1.39, -1.86); force (1.72, 1.91, 1.03)
H12: at (-1.25, 1.28, -2.73); force (1.34, -0.31, 0.60)
H13: at (-1.57, -0.90, -1.67); force (-2.78, -2.90, -1.76)
H14: at (-1.18, -1.04, 0.65); force (0.13, 0.34, -0.68)
H15: at (0.78, 1.37, 0.08); force (-0.76, -1.15, 1.21)
H16: at (1.17, 1.36, 2.44); force (1.08, 1.14, 0.80)
H17: at (-0.72, 0.39, 3.75); force (-0.67, -0.02, 0.83)
H18: at (-0.82, -0.98, 2.65); force (-0.95, -0.79, -0.51)
H19: at (1.44, -1.43, 3.13); force (-2.41, 2.22, 3.03)

Bond to hydrogen, length, relaxed length, force on H away from its neighbour:
C1–H10 1.13 1.06 -2.33
C3–H11 1.01 1.09 2.76
C3–H12 1.15 1.10 -1.44
C4–H13 0.99 1.08 4.37
C5–H14 1.11 1.07 -0.68
C6–H15 1.16 1.08 -1.82
C7–H16 1.04 1.09 1.75
C8–H17 1.06 1.08 0.82
C8–H18 1.05 1.09 1.32
O9–H19 1.10 0.96 -4.46